# Computed bond dissociation enthalpy by substituent (gas phase, 298.15 K, ±2 kJ/mol)

| substituent | molecule | product | bond dissociation enthalpy (kJ/mol) |
| --- | --- | --- | --- |
| chloro | NCC(=O)CCl | N[CH]C(=O)CCl + [H] | 308.6 |
| nitrosooxy | NCC(=O)CON=O | N[CH]C(=O)CON=O + [H] | 311.4 |
| carbamoyl | NCC(=O)CC(N)=O | N[CH]C(=O)CC(N)=O + [H] | 311.8 |
| trifluoromethyl | NCC(=O)CC(F)(F)F | N[CH]C(=O)CC(F)(F)F + [H] | 312.3 |
| acetamido | CC(=O)NCC(=O)CN | CC(=O)NCC(=O)[CH]N + [H] | 316.9 |

| substituent | molecule | product | bond dissociation enthalpy (kJ/mol) |
| --- | --- | --- | --- |
| 2-hydroxyethyl | N#CC(O)(CN)CCO | N#CC(O)([CH]N)CCO + [H] | 391.2 |
| methyl | CC(O)(C#N)CN | CC(O)(C#N)[CH]N + [H] | 395.1 |
| isopropenyl | C=C(C)C(O)(C#N)CN | C=C(C)C(O)(C#N)[CH]N + [H] | 397.9 |
| fluoro | N#CC(O)(F)CN | N#CC(O)(F)[CH]N + [H] | 398.5 |
| trifluoromethoxy | N#CC(O)(CN)OC(F)(F)F | N#CC(O)([CH]N)OC(F)(F)F + [H] | 402.9 |

| substituent | molecule | product | bond dissociation enthalpy (kJ/mol) |
| --- | --- | --- | --- |
| aminomethyl | NCc1cccnc1C(=O)O | NCc1cc[c]nc1C(=O)O + [H] | 457.2 |
| carbamoyl | NC(=O)c1cccnc1C(=O)O | NC(=O)c1cc[c]nc1C(=O)O + [H] | 457.7 |
| acetyl | CC(=O)c1cccnc1C(=O)O | CC(=O)c1cc[c]nc1C(=O)O + [H] | 457.7 |
| trifluoromethyl | O=C(O)c1ncccc1C(F)(F)F | O=C(O)c1n[c]ccc1C(F)(F)F + [H] | 458.8 |
| fluoro | O=C(O)c1ncccc1F | O=C(O)c1n[c]ccc1F + [H] | 460.3 |